Tautomers, calculated (gas phase, 298.15 K, ±1.9 kJ/mol)

{"tautomer_a": "C=C(O)CCC(C)OS(=O)(=O)O", "tautomer_b": "CC(=O)CCC(C)OS(=O)(=O)O", "delta_h_a_to_b_kj_per_mol": -59.1, "delta_g_a_to_b_kj_per_mol": -60.5, "b_at_equilibrium": ">99"}
{"tautomer_a": "CC(O)=CCC(C)OS(=O)(=O)O", "tautomer_b": "CC(=O)CCC(C)OS(=O)(=O)O", "delta_h_a_to_b_kj_per_mol": -50.4, "delta_g_a_to_b_kj_per_mol": -50.2, "b_at_equilibrium": ">99"}
{"tautomer_a": "CC(O)=CCC(C)S", "tautomer_b": "CC(=O)CCC(C)S", "delta_h_a_to_b_kj_per_mol": -38.3, "delta_g_a_to_b_kj_per_mol": -42.0, "b_at_equilibrium": ">99"}
{"tautomer_a": "C=C(O)CCC(C)S", "tautomer_b": "CC(=O)CCC(C)S", "delta_h_a_to_b_kj_per_mol": -53.1, "delta_g_a_to_b_kj_per_mol": -58.4, "b_at_equilibrium": ">99"}
{"tautomer_a": "C=C(O)CCC(C)=[N+]([O-])O", "tautomer_b": "CC(=O)CCC(C)[N+](=O)[O-]", "delta_h_a_to_b_kj_per_mol": -97.5, "delta_g_a_to_b_kj_per_mol": -99.2, "b_at_equilibrium": ">99"}
{"tautomer_a": "CC(=O)CCC(C)=[N+]([O-])O", "tautomer_b": "CC(=O)CCC(C)[N+](=O)[O-]", "delta_h_a_to_b_kj_per_mol": -47.6, "delta_g_a_to_b_kj_per_mol": -44.2, "b_at_equilibrium": ">99"}
{"tautomer_a": "C=C(O)CCC(C)[N+](=O)[O-]", "tautomer_b": "CC(=O)CCC(C)[N+](=O)[O-]", "delta_h_a_to_b_kj_per_mol": -52.8, "delta_g_a_to_b_kj_per_mol": -58.0, "b_at_equilibrium": ">99"}
{"tautomer_a": "CC(O)=CCC(C)=[N+]([O-])O", "tautomer_b": "CC(=O)CCC(C)[N+](=O)[O-]", "delta_h_a_to_b_kj_per_mol": -77.2, "delta_g_a_to_b_kj_per_mol": -77.9, "b_at_equilibrium": ">99"}
{"tautomer_a": "C=C(O)NC(C)CCBr", "tautomer_b": "CC(=O)NC(C)CCBr", "delta_h_a_to_b_kj_per_mol": -103.1, "delta_g_a_to_b_kj_per_mol": -108.1, "b_at_equilibrium": ">99"}
{"tautomer_a": "CC(O)=NC(C)CCBr", "tautomer_b": "CC(=O)NC(C)CCBr", "delta_h_a_to_b_kj_per_mol": -50.1, "delta_g_a_to_b_kj_per_mol": -56.1, "b_at_equilibrium": ">99"}
{"tautomer_a": "CC(O)=NC(C)CCC(F)(F)F", "tautomer_b": "CC(=O)NC(C)CCC(F)(F)F", "delta_h_a_to_b_kj_per_mol": -59.0, "delta_g_a_to_b_kj_per_mol": -64.4, "b_at_equilibrium": ">99"}
{"tautomer_a": "C=C(O)NC(C)CCC(F)(F)F", "tautomer_b": "CC(=O)NC(C)CCC(F)(F)F", "delta_h_a_to_b_kj_per_mol": -108.4, "delta_g_a_to_b_kj_per_mol": -112.9, "b_at_equilibrium": ">99"}
{"tautomer_a": "C=C(O)NC(C)CCC1CC1", "tautomer_b": "CC(=O)NC(C)CCC1CC1", "delta_h_a_to_b_kj_per_mol": -100.3, "delta_g_a_to_b_kj_per_mol": -105.9, "b_at_equilibrium": ">99"}
{"tautomer_a": "CC(O)=NC(C)CCC1CC1", "tautomer_b": "CC(=O)NC(C)CCC1CC1", "delta_h_a_to_b_kj_per_mol": -50.7, "delta_g_a_to_b_kj_per_mol": -55.1, "b_at_equilibrium": ">99"}